Proton affinities, calculated (gas phase, 298.15 K, ±1.9 kJ/mol)

Cc1cnns1:

ion formed,atom,proton affinity (kJ/mol)
Cc1c[nH+]ns1,N,882

C=CC(CC(N)=O)=NC:

ion formed,atom,proton affinity (kJ/mol)
C=CC(CC(N)=O)=[NH+]C,N,988

N#CC=CC(F)F:

ion formed,atom,proton affinity (kJ/mol)
[NH+]#CC=CC(F)F,N,773

COC1COC(=O)C1:

ion formed,atom,proton affinity (kJ/mol)
COC1COC(=[OH+])C1,O,844
C[OH+]C1COC(=O)C1,O,766